Tautomeric equilibria, computed (gas phase, 298.15 K, ±0.5 kcal/mol):

tautomer A: tautomer B, ΔH (A to B) (kcal/mol), ΔG (A to B) (kcal/mol)
NC(=O)C1CC(Cl)CC=C1O: NC(=O)C1CC(Cl)CCC1=O, -9.1, -8.9
NC(O)=C1CC(Cl)CC=C1O: NC(=O)C1CC(Cl)CCC1=O, -25.3, -25.0
NC(O)=C1CC(Cl)CCC1=O: NC(=O)C1CC(Cl)CCC1=O, -2.9, -2.8
N=C(O)C1=C(O)CCC(Cl)C1: NC(=O)C1CC(Cl)CCC1=O, -12.5, -12.9